**Computed electron affinities of radicals (isolated molecules, 298.15 K, ±2 kJ/mol)**

| radical | anion | electron affinity (kJ/mol) |
| --- | --- | --- |
| [CH2]C(=O)C=CC1CC1 | [CH2-]C(=O)C=CC1CC1 | 190 |
| [CH2]C(=O)NC(N)C(=O)OCc1ccccc1 | [CH2-]C(=O)NC(N)C(=O)OCc1ccccc1 | 189 |
| CC(=O)[N]C(N)C(=O)OCc1ccccc1 | CC(=O)[N-]C(N)C(=O)OCc1ccccc1 | 309 |
| CC(=O)N[C](N)C(=O)OCc1ccccc1 | CC(=O)N[C-](N)C(=O)OCc1ccccc1 | 161 |
| CC(=O)NC([NH])C(=O)OCc1ccccc1 | CC(=O)NC([NH-])C(=O)OCc1ccccc1 | 187 |
| CN(C)[CH]C(=O)CC#N | CN(C)[CH-]C(=O)CC#N | 157 |
| CN(C)CC(=O)[CH]C#N | CN(C)CC(=O)[CH-]C#N | 283 |
| [CH2]S(=O)(=O)CS(=O)(=O)O | [CH2-]S(=O)(=O)CS(=O)(=O)O | 313 |
| CS(=O)(=O)[CH]S(=O)(=O)O | CS(=O)(=O)[CH-]S(=O)(=O)O | 361 |
| CS(=O)(=O)CS([O])(=O)=O | CS(=O)(=O)CS(=O)(=O)[O-] | 510 |
| O=C([N]Cc1ccccc1)OC[N+](=O)[O-] | O=C([N-]Cc1ccccc1)OC[N+](=O)[O-] | 334 |